Conformers (calculated, gas phase, atoms numbered as in the SMILES, hydrogens last, ±0.1 kcal/mol)

N#C[C@@]1(S(=O)(=O)N[C@@H]2C[C@@H]2Br)Cc2nc(C(=O)c3nnon3)sc21:

conformer	shape	ΔE (kcal/mol)
1	C2-C3-S4-O5 -176°; C3-S4-N7-C8 -84°; S4-N7-C8-C9 -180°; N14-C15-C16-O17 169°; C15-C16-C18-N19 154°	0.00
2	C2-C3-S4-O5 -55°; C3-S4-N7-C8 -70°; S4-N7-C8-C9 -177°; N14-C15-C16-O17 167°; C15-C16-C18-N19 152°	0.36
3	C2-C3-S4-O5 47°; C3-S4-N7-C8 101°; S4-N7-C8-C9 -100°; N14-C15-C16-O17 -169°; C15-C16-C18-N19 -153°	0.60
4	C2-C3-S4-O5 -63°; C3-S4-N7-C8 -96°; S4-N7-C8-C9 -65°; N14-C15-C16-O17 -170°; C15-C16-C18-N19 47°	1.23
5	C2-C3-S4-O5 54°; C3-S4-N7-C8 104°; S4-N7-C8-C9 159°; N14-C15-C16-O17 169°; C15-C16-C18-N19 153°	1.78

N#C[C@@]1(S(=O)(=O)N[C@@H]2C[C@H]2Br)Cc2nc(C(=O)c3nnon3)sc21:

conformer	shape	ΔE (kcal/mol)
1	C2-C3-S4-O5 -178°; C3-S4-N7-C8 120°; S4-N7-C8-C9 -81°; N14-C15-C16-O17 -171°; C15-C16-C18-N19 -152°	0.00
2	C2-C3-S4-O5 -177°; C3-S4-N7-C8 120°; S4-N7-C8-C9 -81°; N14-C15-C16-O17 168°; C15-C16-C18-N19 -43°	0.47
3	C2-C3-S4-O5 -60°; C3-S4-N7-C8 -112°; S4-N7-C8-C9 168°; N14-C15-C16-O17 -168°; C15-C16-C18-N19 -151°	0.52
4	C2-C3-S4-O5 55°; C3-S4-N7-C8 -132°; S4-N7-C8-C9 151°; N14-C15-C16-O17 169°; C15-C16-C18-N19 154°	0.97
5	C2-C3-S4-O5 -63°; C3-S4-N7-C8 -97°; S4-N7-C8-C9 -175°; N14-C15-C16-O17 164°; C15-C16-C18-N19 150°	1.23